# Computed tautomers (gas phase, 298.15 K, ±1.5 to 4 kJ/mol)

| tautomer A | tautomer B | ΔH (A to B) (kJ/mol) | ΔG (A to B) (kJ/mol) | B at equilibrium (%) |
| --- | --- | --- | --- | --- |
| NCc1ccc(SC2=CN=CC(=S)C2)cc1Br | NCc1ccc(Sc2cncc(S)c2)cc1Br | -104.6 | -105.9 | >99 |
| NCc1cccc(C(=O)N=c2[nH]c3ccccc3o2)c1 | NCc1cccc(C(=O)Nc2nc3ccccc3o2)c1 | 9.7 | 7.3 | 5 |
| NCc1cccc(C(O)=Nc2nc3ccccc3o2)c1 | NCc1cccc(C(=O)Nc2nc3ccccc3o2)c1 | 8.2 | 5.2 | 11 |
| NCc1ccccc1C(O)=Nc1cnn[nH]1 | NCc1ccccc1C(=O)Nc1cn[nH]n1 | -50.4 | -52.2 | >99 |
| NCc1ccccc1C(=O)Nc1c[nH]nn1 | NCc1ccccc1C(=O)Nc1cn[nH]n1 | -7.7 | -8.0 | 96 |
| NCc1ccccc1C(=O)N=c1cn[nH][nH]1 | NCc1ccccc1C(=O)Nc1cn[nH]n1 | -103.2 | -103.3 | >99 |
| NCc1ccccc1C(=O)Nc1cnn[nH]1 | NCc1ccccc1C(=O)Nc1cn[nH]n1 | -9.8 | -10.7 | 99 |
| NCc1c[nH]c(=O)[nH]1 | NCc1cnc(O)[nH]1 | 36.5 | 37.0 | <1 |
| NCc1c[nH]c(O)n1 | NCc1cnc(O)[nH]1 | -1.2 | -0.4 | 54 |